**Computed proton affinity by substituent (gas phase, 298.15 K, ±2 kJ/mol)**

| substituent | molecule | product | proton affinity (kJ/mol) |
| --- | --- | --- | --- |
| difluoromethyl | NC(O)(CCCl)C(F)F | [NH3+]C(O)(CCCl)C(F)F | 894.3 |
| trifluoromethoxy | NC(O)(CCCl)OC(F)(F)F | [NH3+]C(O)(CCCl)OC(F)(F)F | 877.8 |
| H | NC(O)CCCl | [NH3+]C(O)CCCl | 904.0 |
| 2-oxopropyl | CC(=O)CC(N)(O)CCCl | CC(=O)CC([NH3+])(O)CCCl | 939.1 |
| dimethylphosphino | CP(C)C(N)(O)CCCl | CP(C)C([NH3+])(O)CCCl | 925.9 |
| 4-methoxyphenyl | COc1ccc(C(N)(O)CCCl)cc1 | COc1ccc(C([NH3+])(O)CCCl)cc1 | 939.2 |
| 4-pyridyl | NC(O)(CCCl)c1ccncc1 | [NH3+]C(O)(CCCl)c1ccncc1 | 899.9 |